Conformers, computed (gas phase, atoms numbered as in the SMILES, hydrogens last, ±0.4 kJ/mol)

CN(/C=C\[Si](C)(C)C)CC(N)=O:

conformer: shape | energy above the lowest (kJ/mol)
- 1: C1-N2-C3-C4 -5°; C3-C4-Si5-C6 -177°; C1-N2-C9-C10 73°; N2-C9-C10-N11 20°; C9-C10-N11-H29 174° | 0.00
- 2: C1-N2-C3-C4 16°; C3-C4-Si5-C6 65°; C1-N2-C9-C10 -78°; N2-C9-C10-N11 -22°; C9-C10-N11-H29 -176° | 1.49
- 3: C1-N2-C3-C4 167°; C3-C4-Si5-C6 46°; C1-N2-C9-C10 91°; N2-C9-C10-N11 7°; C9-C10-N11-H29 172° | 1.56
- 4: C1-N2-C3-C4 56°; C3-C4-Si5-C6 29°; C1-N2-C9-C10 -150°; N2-C9-C10-N11 19°; C9-C10-N11-H29 -179° | 6.34

C=C/C=C(/F)C(=O)CC#N:

- 1: C1-C2-C3-C4 179°; C3-C4-C6-O7 0°; C4-C6-C8-C9 180° | 0.00
- 2: C1-C2-C3-C4 -180°; C3-C4-C6-O7 7°; C4-C6-C8-C9 65° | 1.69
- 3: C1-C2-C3-C4 177°; C3-C4-C6-O7 -176°; C4-C6-C8-C9 71° | 18.42
- 4: C1-C2-C3-C4 -23°; C3-C4-C6-O7 15°; C4-C6-C8-C9 176° | 22.24

16
C=C/C=C(/F)C(=O)CC#N conformer 1, 0.00 kJ/mol
C 1.48 2.65 1.59
C 1.10 1.54 0.94
C -0.30 1.25 0.74
C -0.82 0.19 0.10
F -2.16 0.09 0.02
C -0.11 -0.93 -0.56
O 1.09 -1.01 -0.60
C -1.03 -1.97 -1.18
C -0.28 -3.05 -1.82
N 0.30 -3.91 -2.33
H 0.76 3.35 1.98
H 2.53 2.87 1.75
H 1.83 0.85 0.55
H -1.02 1.95 1.15
H -1.68 -2.39 -0.41
H -1.68 -1.49 -1.91

16
C=C/C=C(/F)C(=O)CC#N conformer 2, 1.69 kJ/mol
C 2.61 -2.14 -0.05
C 1.79 -1.09 -0.05
C 0.37 -1.25 -0.31
C -0.55 -0.27 -0.35
F -1.83 -0.61 -0.60
C -0.37 1.18 -0.14
O 0.71 1.70 -0.02
C -1.65 2.02 -0.09
C -2.47 1.67 1.07
N -3.10 1.39 2.00
H 2.24 -3.14 -0.25
H 3.67 -2.03 0.15
H 2.16 -0.09 0.14
H 0.01 -2.25 -0.49
H -1.35 3.06 -0.03
H -2.23 1.86 -1.00

16
C=C/C=C(/F)C(=O)CC#N conformer 3, 18.42 kJ/mol
C -1.52 1.98 1.21
C -0.82 1.02 0.58
C 0.03 0.12 1.33
C 0.77 -0.94 0.94
F 1.47 -1.57 1.89
C 0.94 -1.60 -0.37
O 1.62 -2.60 -0.46
C 0.24 -1.07 -1.62
C 0.82 0.19 -2.08
N 1.27 1.20 -2.43
H -2.14 2.66 0.65
H -1.47 2.10 2.28
H -0.88 0.95 -0.49
H 0.09 0.32 2.40
H -0.82 -0.93 -1.44
H 0.38 -1.82 -2.39

16
C=C/C=C(/F)C(=O)CC#N conformer 4, 22.24 kJ/mol
C -2.21 1.17 -1.09
C -1.16 1.97 -0.90
C 0.24 1.62 -0.69
C 0.85 0.51 -0.24
F 2.21 0.57 -0.14
C 0.32 -0.77 0.27
O -0.82 -1.12 0.12
C 1.34 -1.62 1.03
C 0.73 -2.82 1.59
N 0.27 -3.77 2.05
H -2.14 0.10 -1.09
H -3.18 1.62 -1.25
H -1.32 3.04 -0.94
H 0.94 2.42 -0.89
H 1.79 -1.02 1.82
H 2.15 -1.89 0.35

CC#CC(=O)CC(=O)F:

- 1: C3-C4-C6-C7 176°; C4-C6-C7-O8 106° | 0.00
- 2: C3-C4-C6-C7 68°; C4-C6-C7-O8 5° | 0.45
- 3: C3-C4-C6-C7 66°; C4-C6-C7-O8 6° | 0.47

14
CC#CC(=O)CC(=O)F conformer 1, 0.00 kJ/mol
C 2.19 2.23 1.00
C 1.05 1.40 0.64
C 0.08 0.74 0.35
C -1.05 -0.09 -0.02
O -2.19 0.21 0.21
C -0.68 -1.38 -0.74
C -1.90 -2.21 -1.00
O -2.45 -2.39 -2.03
F -2.32 -2.80 0.13
H 3.12 1.70 0.82
H 2.19 3.14 0.41
H 2.14 2.50 2.05
H -0.21 -1.13 -1.69
H 0.04 -1.93 -0.13

14
CC#CC(=O)CC(=O)F conformer 2, 0.45 kJ/mol
C -1.18 -2.75 0.13
C -0.54 -1.52 -0.32
C 0.01 -0.51 -0.71
C 0.64 0.72 -1.12
O 1.34 0.80 -2.11
C 0.37 1.93 -0.26
C 0.99 1.81 1.10
O 1.70 0.96 1.52
F 0.63 2.86 1.87
H -0.89 -3.58 -0.50
H -2.26 -2.64 0.11
H -0.88 -2.97 1.16
H -0.71 2.07 -0.13
H 0.77 2.82 -0.74

14
CC#CC(=O)CC(=O)F conformer 3, 0.47 kJ/mol
C -1.88 -0.89 2.14
C -0.69 -0.54 1.38
C 0.31 -0.24 0.78
C 1.48 0.13 0.01
O 2.55 0.39 0.52
C 1.30 0.15 -1.50
C 0.35 1.22 -1.94
O -0.18 2.06 -1.30
F 0.14 1.14 -3.27
H -2.04 -1.97 2.12
H -2.75 -0.41 1.71
H -1.78 -0.58 3.18
H 0.92 -0.80 -1.85
H 2.26 0.33 -1.97

CC(=O)Nc1cn(C(=O)Nc2cc(C)on2)cc1CCN:

- 1: C1-C2-N4-C5 177°; C2-N4-C5-C6 -3°; C6-N7-C8-O9 180°; N7-C8-N10-C11 -180°; C8-N10-C11-C12 -1°; hydrogen bond N4-H···N21 1.94 Å | 0.00
- 2: C1-C2-N4-C5 180°; C2-N4-C5-C6 1°; C6-N7-C8-O9 177°; N7-C8-N10-C11 179°; C8-N10-C11-C12 -1° | 15.65
- 3: C1-C2-N4-C5 179°; C2-N4-C5-C6 2°; C6-N7-C8-O9 178°; N7-C8-N10-C11 180°; C8-N10-C11-C12 -1° | 20.28
- 4: C1-C2-N4-C5 0°; C2-N4-C5-C6 39°; C6-N7-C8-O9 -10°; N7-C8-N10-C11 178°; C8-N10-C11-C12 -3°; hydrogen bond N4-H···N21 2.01 Å | 21.22
- 5: C1-C2-N4-C5 -179°; C2-N4-C5-C6 -1°; C6-N7-C8-O9 12°; N7-C8-N10-C11 -177°; C8-N10-C11-C12 5° | 28.69